A molecule relaxed and distorted: computed positions (Å); atoms in the order of the SMILES, hydrogens last

## O=C1OCC[C@H]1c1ccc(C(F)(F)F)cc1

Relaxed:
25
positions
O -1.687 -0.804 2.585
C -0.805 0.001 2.603
O -0.104 0.288 3.726
C 0.883 1.299 3.456
C 1.107 1.243 1.953
C -0.285 0.859 1.453
C -0.325 0.204 0.104
C -0.576 0.974 -1.030
C -0.550 0.406 -2.297
C -0.274 -0.948 -2.434
C -0.186 -1.555 -3.802
F -0.502 -2.853 -3.796
F -1.000 -0.948 -4.672
F 1.056 -1.460 -4.303
C -0.030 -1.732 -1.311
C -0.057 -1.157 -0.049
H 0.483 2.263 3.773
H 1.762 1.062 4.047
H 1.472 2.181 1.542
H 1.815 0.452 1.704
H -0.922 1.750 1.440
H -0.800 2.027 -0.922
H -0.751 1.010 -3.170
H 0.169 -2.788 -1.422
H 0.109 -1.776 0.821

57.8 kcal/mol higher:
25
positions
O -1.596 -0.754 2.574
C -0.755 -0.013 2.629
O -0.110 0.223 3.688
C 0.939 1.305 3.522
C 1.117 1.263 1.922
C -0.347 0.863 1.451
C -0.298 0.260 0.010
C -0.556 0.927 -1.011
C -0.516 0.415 -2.275
C -0.299 -0.959 -2.424
C -0.180 -1.526 -3.774
F -0.457 -2.885 -3.802
F -1.064 -0.971 -4.722
F 1.049 -1.434 -4.245
C -0.059 -1.737 -1.362
C -0.022 -1.155 -0.073
H 0.487 2.261 3.743
H 1.748 1.126 4.048
H 1.493 2.176 1.512
H 1.841 0.463 1.667
H -0.922 1.755 1.435
H -0.804 2.041 -0.949
H -0.779 1.069 -3.251
H 0.189 -2.764 -1.399
H 0.092 -1.812 0.824